**Computed bond strengths (gas phase, 298.15 K, some bonds left out, machine-learned potential, ±0.02 eV)**

**N#CC(N)C(=O)OCC(F)(F)F**

bond: radicals formed, bond dissociation enthalpy (eV)
- C-C: [C]#N + N[CH]C(=O)OCC(F)(F)F, 4.045
- C-N: N#C[CH]C(=O)OCC(F)(F)F + [NH2], 3.256
- C-C: N#C[CH]N + O=[C]OCC(F)(F)F, 3.178
- C-O: N#CC(N)[C]=O + [O]CC(F)(F)F, 4.317
- C-C: [CH2]OC(=O)C(N)C#N + F[C](F)F, 4.157
- C-F: N#CC(N)C(=O)OC[C](F)F + [F], 5.484
- C-H: N#C[C](N)C(=O)OCC(F)(F)F + [H], 3.166
- N-H: N#CC([NH])C(=O)OCC(F)(F)F + [H], 4.537
- C-H: N#CC(N)C(=O)O[CH]C(F)(F)F + [H], 4.383

**CC(O)=CCF**

- C-C: [CH3] + O[C]=CCF, 4.493
- C-O: C[C]=CCF + [OH], 4.786
- C-C: [CH]=C(C)O + [CH2]F, 4.546
- C-F: [CH2]C=C(C)O + [F], 4.206
- C-H: [CH2]C(O)=CCF + [H], 3.896
- O-H: CC([O])=CCF + [H], 3.644
- C-H: CC(O)=[C]CF + [H], 4.875
- C-H: CC(O)=C[CH]F + [H], 3.649

**ONCc1nnon1**

- N-O: [OH] + [NH]Cc1nnon1, 2.808
- C-N: [NH]O + [CH2]c1nnon1, 2.606
- C-C: [CH2]NO + [c]1nnon1, 4.798
- O-H: [O]NCc1nnon1 + [H], 3.394
- N-H: O[N]Cc1nnon1 + [H], 3.586
- C-H: ON[CH]c1nnon1 + [H], 3.671

**CC(=O)OCCC(C)C**

- C-C: [CH3] + CC(C)CCO[C]=O, 4.073
- C-O: C[C]=O + CC(C)CC[O], 4.340
- C-O: CC([O])=O + [CH2]CC(C)C, 3.871
- C-C: [CH2]OC(C)=O + [CH2]C(C)C, 3.876
- C-C: [CH2]COC(C)=O + C[CH]C, 3.841
- C-C: C[CH]CCOC(C)=O + [CH3], 3.833
- C-H: [CH2]C(=O)OCCC(C)C + [H], 4.270
- C-H: CC(=O)O[CH]CC(C)C + [H], 4.226
- C-H: CC(=O)OC[CH]C(C)C + [H], 4.337
- C-H: C[C](C)CCOC(C)=O + [H], 4.191
- C-H: [CH2]C(C)CCOC(C)=O + [H], 4.416

**CC(=O)CCCCCS(C)(=O)=O**

- C-C: [CH3] + CS(=O)(=O)CCCCC[C]=O, 3.710
- C-C: C[C]=O + [CH2]CCCCS(C)(=O)=O, 3.690
- C-C: [CH2]C(C)=O + [CH2]CCCS(C)(=O)=O, 3.703
- C-C: [CH2]CC(C)=O + [CH2]CCS(C)(=O)=O, 3.934
- C-C: [CH2]CCC(C)=O + [CH2]CS(C)(=O)=O, 3.891
- C-C: [CH2]CCCC(C)=O + [CH2]S(C)(=O)=O, 4.068
- C-S: [CH2]CCCCC(C)=O + C[S](=O)=O, 3.189
- C-S: CC(=O)CCCCC[S](=O)=O + [CH3], 3.148
- C-H: [CH2]C(=O)CCCCCS(C)(=O)=O + [H], 4.214
- C-H: CC(=O)[CH]CCCCS(C)(=O)=O + [H], 3.984
- C-H: CC(=O)C[CH]CCCS(C)(=O)=O + [H], 4.271
- C-H: CC(=O)CC[CH]CCS(C)(=O)=O + [H], 4.288
- C-H: CC(=O)CCC[CH]CS(C)(=O)=O + [H], 4.264
- C-H: CC(=O)CCCC[CH]S(C)(=O)=O + [H], 4.298
- C-H: [CH2]S(=O)(=O)CCCCCC(C)=O + [H], 4.499

**CC(C)C(NC(=O)c1ccccc1)[N+](=O)[O-]**

- C-C: [CH3] + C[CH]C(NC(=O)c1ccccc1)[N+](=O)[O-], 3.859
- C-C: C[CH]C + O=C(N[CH][N+](=O)[O-])c1ccccc1, 3.387
- C-N: CC(C)[CH][N+](=O)[O-] + [NH]C(=O)c1ccccc1, 4.058
- C-N: CC(C)C([NH])[N+](=O)[O-] + O=[C]c1ccccc1, 4.189
- C-C: CC(C)C(N[C]=O)[N+](=O)[O-] + [c]1ccccc1, 4.485
- C-H: [CH2]C(C)C(NC(=O)c1ccccc1)[N+](=O)[O-] + [H], 4.392
- C-H: C[C](C)C(NC(=O)c1ccccc1)[N+](=O)[O-] + [H], 4.205
- C-H: CC(C)[C](NC(=O)c1ccccc1)[N+](=O)[O-] + [H], 3.869
- N-H: CC(C)C([N]C(=O)c1ccccc1)[N+](=O)[O-] + [H], 4.745
- C-H: CC(C)C(NC(=O)c1[c]cccc1)[N+](=O)[O-] + [H], 4.813
- C-H: CC(C)C(NC(=O)c1c[c]ccc1)[N+](=O)[O-] + [H], 4.915
- C-H: CC(C)C(NC(=O)c1cc[c]cc1)[N+](=O)[O-] + [H], 4.909
- C-N: CC(C)[CH]NC(=O)c1ccccc1 + O=[N+][O-], 2.488